Computed geometry (isolated molecules, Å, at the energy minimum)

NC(=O)[C@@H](CO)C(=O)NCF, C5H9FN2O3:

20
C5H9FN2O3
H -3.083 -1.526 -0.750
C 0.946 0.339 -1.634
O 0.028 -1.499 1.422
C 0.267 -0.543 0.703
H 0.882 0.059 -2.687
F 2.162 0.805 2.864
C 0.817 0.923 2.551
N -2.091 -1.563 -0.600
H 0.518 1.936 2.805
O -1.749 0.160 -2.031
H 1.993 0.314 -1.335
H 0.523 -1.672 -1.032
H 0.708 1.430 0.493
C 0.153 -0.669 -0.813
O 0.499 1.671 -1.447
C -1.325 -0.638 -1.208
N 0.602 0.686 1.171
H 0.277 0.182 3.131
H -0.406 1.678 -1.787
H -1.717 -2.072 0.184

Rotational constants (GHz): 1.722, 0.731, 0.582

NC(=O)C[C@@H](S)C(=O)NCC1CC1, C8H14N2O2S:

27
C8H14N2O2S
H -1.497 -2.031 -3.140
H 2.428 1.578 1.519
H 0.347 2.198 3.239
H -0.074 -3.165 -3.106
O 1.734 0.046 2.926
H 0.038 -2.929 -0.603
C -0.209 0.178 -2.163
H -0.376 3.093 1.036
C -0.580 -2.328 -2.652
H -1.298 0.210 -2.140
H -1.159 1.477 2.626
C 0.173 2.152 1.094
H -1.105 -0.688 1.824
H 1.331 -1.384 -2.074
C -0.452 1.250 0.021
N 0.268 1.027 -1.086
C 0.561 0.182 2.611
C -0.513 -2.184 -1.155
S 1.913 2.619 0.845
H 1.205 1.399 -1.102
O -1.577 0.795 0.208
C -0.084 1.548 2.483
C 0.258 -1.245 -2.037
H 0.126 0.610 -3.106
N -0.256 -0.865 2.335
H 0.177 -1.768 2.252
H -1.379 -1.776 -0.655

Rotational constants (GHz): 1.004, 0.474, 0.401

NC[C@@H](C(=O)NCCl)C(F)(F)F, C5H8ClF3N2O:

20
C5H8ClF3N2O
H 0.480 3.108 -1.351
F 0.925 0.163 2.090
N 0.294 1.140 -0.755
O 1.603 -0.445 -1.727
F 0.728 -1.967 2.326
H -1.461 0.178 1.997
H 1.506 1.916 -2.217
H -1.675 -1.222 -0.556
H 0.586 -2.093 -0.234
C 0.544 2.107 -1.758
C 0.810 -0.115 -0.871
N -1.684 0.136 1.012
C -1.197 -1.111 0.416
Cl -0.674 2.042 -3.094
H -2.690 0.183 0.929
C 0.318 -1.119 0.175
C 1.106 -1.010 1.465
H -0.486 1.252 -0.112
H -1.447 -1.995 1.007
F 2.412 -1.149 1.259

Rotational constants (GHz): 1.473, 0.451, 0.403

NCC[C@@H](F)C(=O)NCBr, C5H10BrFN2O:

20
C5H10BrFN2O
C -1.105 0.032 0.355
H 1.562 1.450 -2.310
H 0.090 0.590 2.029
H 0.060 -2.525 -0.090
Br -0.253 2.175 -3.847
C -0.141 0.378 -0.761
H 0.910 -1.718 2.552
H -0.749 2.311 -0.680
F -1.956 1.114 0.587
H 1.086 3.157 -2.004
N -0.043 1.703 -1.060
H -1.188 -0.584 2.367
C 0.745 2.140 -2.149
H 1.489 -1.101 1.011
H -1.718 -0.801 0.016
N -0.010 -2.621 0.916
H 0.505 -3.454 1.164
C 0.600 -1.449 1.543
O 0.522 -0.487 -1.301
C -0.406 -0.310 1.659

Rotational constants (GHz): 2.067, 0.364, 0.335